## Vibrations of COC(=O)[C@H](O)C(C)=O, C5H8O4, computed (isolated molecules, harmonic)

Frequencies (harmonic, cm-1): 40, 59, 107, 126, 156, 210, 222, 306, 337, 385, 438, 494, 522, 641, 680, 764, 849, 888, 988, 1042, 1070, 1164, 1185, 1206, 1220, 1256, 1330, 1345, 1408, 1431, 1476, 1480, 1481, 1498, 1506, 1775, 1784, 3051, 3061, 3069, 3127, 3153, 3172, 3188, 3703
Zero-point energy: 349 kJ/mol
Entropy at 298.15 K (vibrations below 60 cm^-1 counted as 60): 414.5 J/(mol K)
Rotational constants (GHz): 2.500, 1.201, 1.005